# Computed bonds broken and formed (isolated molecules, 298.15 K, bond dissociation enthalpies in kJ/mol, from a machine-learned potential, ±2 kJ/mol)

Nc1cccc(OP(=O)(O)O)c1 + chloromethane, CCl → methane, C + Nc1cc(OP(=O)(O)O)ccc1Cl; broken H-C in Nc1cccc(OP(=O)(O)O)c1 477, C-Cl in chloromethane, CCl 350; formed H-C in methane, C 438, C-Cl in Nc1cc(OP(=O)(O)O)ccc1Cl 414; ΔH 827 - 852 = -25 kJ/mol